Calculated positions (Å), relaxed molecules. Atoms in the order of the SMILES, hydrogens last

CC(C)(C)c1ccc(OS(=O)(=O)O)cc1

C1: at (1.36, 1.60, 2.17)
C2: at (1.38, 0.22, 1.53)
C3: at (0.85, -0.80, 2.55)
C4: at (2.83, -0.12, 1.17)
C5: at (0.53, 0.16, 0.26)
C6: at (0.45, -1.04, -0.46)
C7: at (-0.32, -1.14, -1.61)
C8: at (-1.02, -0.03, -2.04)
O9: at (-1.75, -0.13, -3.24)
S10: at (-3.31, -0.31, -3.14)
O11: at (-3.75, -0.47, -4.46)
O12: at (-3.85, 0.66, -2.25)
O13: at (-3.43, -1.72, -2.43)
C14: at (-0.97, 1.17, -1.36)
C15: at (-0.20, 1.25, -0.21)
H16: at (0.35, 1.88, 2.48)
H17: at (1.99, 1.60, 3.06)
H18: at (1.74, 2.37, 1.49)
H19: at (0.89, -1.81, 2.15)
H20: at (1.46, -0.77, 3.45)
H21: at (-0.18, -0.57, 2.82)
H22: at (2.92, -1.13, 0.76)
H23: at (3.23, 0.58, 0.44)
H24: at (3.45, -0.08, 2.07)
H25: at (1.00, -1.91, -0.13)
H26: at (-0.37, -2.06, -2.18)
H27: at (-3.56, -1.58, -1.49)
H28: at (-1.54, 2.02, -1.72)
H29: at (-0.17, 2.19, 0.32)

COCOC(=O)/C=C/c1ccc(N)cc1

C1: at (-5.09, -0.57, 1.64)
O2: at (-4.37, -1.79, 1.73)
C3: at (-3.27, -1.71, 2.56)
O4: at (-2.27, -0.84, 2.03)
C5: at (-1.36, -1.42, 1.19)
O6: at (-1.35, -2.60, 0.95)
C7: at (-0.43, -0.42, 0.67)
C8: at (0.55, -0.79, -0.16)
C9: at (1.57, 0.06, -0.77)
C10: at (1.63, 1.44, -0.57)
C11: at (2.62, 2.21, -1.16)
C12: at (3.58, 1.62, -1.98)
N13: at (4.61, 2.38, -2.52)
C14: at (3.53, 0.24, -2.19)
C15: at (2.53, -0.52, -1.59)
H16: at (-4.50, 0.21, 1.16)
H17: at (-5.39, -0.23, 2.64)
H18: at (-5.98, -0.77, 1.06)
H19: at (-3.53, -1.26, 3.52)
H20: at (-2.87, -2.71, 2.66)
H21: at (-0.57, 0.60, 1.00)
H22: at (0.59, -1.85, -0.42)
H23: at (0.90, 1.93, 0.06)
H24: at (2.65, 3.28, -0.98)
H25: at (5.04, 1.99, -3.34)
H26: at (4.41, 3.36, -2.62)
H27: at (4.27, -0.24, -2.82)
H28: at (2.50, -1.59, -1.77)